## Conformers, computed (isolated molecules, atoms numbered as in the SMILES, hydrogens last, ±0.1 kcal/mol)

### N#CCc1cccc(/C=C/C2CC2)c1

conformer	shape	energy above the lowest (kcal/mol)
1	C2-C3-C4-C5 -99°; C7-C8-C9-C10 -16°; C9-C10-C11-C12 -89°	0.00
2	C2-C3-C4-C5 -89°; C7-C8-C9-C10 17°; C9-C10-C11-C12 19°	0.09
3	C2-C3-C4-C5 70°; C7-C8-C9-C10 -6°; C9-C10-C11-C12 17°	0.11
4	C2-C3-C4-C5 75°; C7-C8-C9-C10 -165°; C9-C10-C11-C12 -89°	0.13
5	C2-C3-C4-C5 94°; C7-C8-C9-C10 -13°; C9-C10-C11-C12 87°	0.18

### N#CCc1cccc(/C=C\C2CC2)c1

conformer	shape	energy above the lowest (kcal/mol)
1	C2-C3-C4-C5 14°; C7-C8-C9-C10 -37°; C9-C10-C11-C12 131°	0.00
2	C2-C3-C4-C5 153°; C7-C8-C9-C10 -156°; C9-C10-C11-C12 55°	0.47
3	C2-C3-C4-C5 90°; C7-C8-C9-C10 145°; C9-C10-C11-C12 130°	0.56
4	C2-C3-C4-C5 -60°; C7-C8-C9-C10 148°; C9-C10-C11-C12 -117°	1.67
5	C2-C3-C4-C5 34°; C7-C8-C9-C10 33°; C9-C10-C11-C12 47°	1.69

### O=C(O)C(=O)CC(=O)[C@@H]1CO1

conformer	shape	energy above the lowest (kcal/mol)
1	O1-C2-O3-H12 179°; O1-C2-C4-O5 -176°; C2-C4-C6-C7 64°; C4-C6-C7-O8 33°; C6-C7-C9-C10 56°; hydrogen bond O3-H···O5 2.05 Å	0.00
2	O1-C2-O3-H12 -180°; O1-C2-C4-O5 -178°; C2-C4-C6-C7 43°; C4-C6-C7-O8 -142°; C6-C7-C9-C10 51°; hydrogen bond O3-H···O5 2.05 Å	0.64
3	O1-C2-O3-H12 178°; O1-C2-C4-O5 -175°; C2-C4-C6-C7 122°; C4-C6-C7-O8 140°; C6-C7-C9-C10 75°; hydrogen bond O3-H···O5 2.03 Å	1.47
4	O1-C2-O3-H12 180°; O1-C2-C4-O5 179°; C2-C4-C6-C7 -174°; C4-C6-C7-O8 95°; C6-C7-C9-C10 68°; hydrogen bond O3-H···O5 2.04 Å	3.01
5	O1-C2-O3-H12 -1°; O1-C2-C4-O5 -164°; C2-C4-C6-C7 118°; C4-C6-C7-O8 140°; C6-C7-C9-C10 72°	3.27